Calculated bond lengths and angles (isolated molecules, atoms numbered as in the SMILES, hydrogens last):

**O[C@@H](Cl)[C@H](F)[C@H]1CCCc2nncnc2CC1**

| bond | length (Å) |
| --- | --- |
| O1-C2 | 1.385 |
| C2-Cl3 | 1.799 |
| C2-C4 | 1.519 |
| C4-F5 | 1.387 |
| C4-C6 | 1.522 |
| C6-C7 | 1.541 |
| C7-C8 | 1.529 |
| C8-C9 | 1.533 |
| C9-C10 | 1.502 |
| C10:N11 | 1.330 |
| N11:N12 | 1.334 |
| N12:C13 | 1.325 |
| C13:N14 | 1.338 |
| N14:C15 | 1.325 |
| C15-C16 | 1.495 |
| C16-C17 | 1.533 |
| C17-C6 | 1.531 |
| C15:C10 | 1.410 |

| angle | value (degrees) |
| --- | --- |
| O1-C2-Cl3 | 111.1 |
| O1-C2-C4 | 107.4 |
| Cl3-C2-C4 | 109.4 |
| C2-C4-F5 | 107.5 |
| C2-C4-C6 | 113.7 |
| F5-C4-C6 | 109.3 |
| C4-C6-C7 | 112.0 |
| C4-C6-C17 | 108.4 |
| C7-C6-C17 | 113.2 |
| C6-C7-C8 | 114.9 |
| C7-C8-C9 | 116.5 |
| C8-C9-C10 | 114.9 |
| C9-C10-N11 | 115.6 |
| C9-C10-C15 | 123.8 |

**CC(=O)c1cc(N(CO)c2ccc(/C=N\O)o2)ccc1C**

| bond | length (Å) |
| --- | --- |
| C1-C2 | 1.512 |
| C2=O3 | 1.215 |
| C2-C4 | 1.496 |
| C4:C5 | 1.395 |
| C5:C6 | 1.391 |
| C6-N7 | 1.418 |
| N7-C8 | 1.445 |
| C8-O9 | 1.413 |
| N7-C10 | 1.381 |
| C10:C11 | 1.365 |
| C11:C12 | 1.426 |
| C12:C13 | 1.364 |
| C13-C14 | 1.436 |
| C14=N15 | 1.284 |
| N15-O16 | 1.400 |
| C13:O17 | 1.386 |
| C6:C18 | 1.390 |
| C18:C19 | 1.391 |
| C19:C20 | 1.392 |
| C20-C21 | 1.503 |
| C20:C4 | 1.413 |
| O17:C10 | 1.351 |

| angle | value (degrees) |
| --- | --- |
| C1-C2-O3 | 119.7 |
| C1-C2-C4 | 118.6 |
| O3-C2-C4 | 121.7 |
| C2-C4-C5 | 118.4 |
| C2-C4-C20 | 121.9 |
| C5-C4-C20 | 119.7 |
| C4-C5-C6 | 121.7 |
| C5-C6-N7 | 119.2 |
| C5-C6-C18 | 118.9 |
| N7-C6-C18 | 121.8 |
| C6-N7-C8 | 118.8 |
| C6-N7-C10 | 117.6 |
| C8-N7-C10 | 117.4 |
| N7-C8-O9 | 114.5 |

**C[Si](C)(C)/C=C/C=C/C=C/CC#N**

| bond | length (Å) |
| --- | --- |
| C1-Si2 | 1.869 |
| Si2-C3 | 1.869 |
| Si2-C4 | 1.867 |
| Si2-C5 | 1.861 |
| C5=C6 | 1.348 |
| C6-C7 | 1.449 |
| C7=C8 | 1.347 |
| C8-C9 | 1.447 |
| C9=C10 | 1.339 |
| C10-C11 | 1.503 |
| C11-C12 | 1.462 |
| C12#N13 | 1.156 |

| angle | value (degrees) |
| --- | --- |
| C1-Si2-C3 | 109.1 |
| C1-Si2-C4 | 110.1 |
| C1-Si2-C5 | 109.2 |
| C3-Si2-C4 | 110.1 |
| C3-Si2-C5 | 108.9 |
| C4-Si2-C5 | 109.4 |
| Si2-C5-C6 | 124.7 |
| C5-C6-C7 | 124.3 |
| C6-C7-C8 | 123.7 |
| C7-C8-C9 | 123.2 |
| C8-C9-C10 | 123.4 |
| C9-C10-C11 | 125.3 |
| C10-C11-C12 | 113.3 |
| C11-C12-N13 | 179.0 |

**C[Si](C)(C)/C=C/C=C/C=C\CC#N**

| bond | length (Å) |
| --- | --- |
| C1-Si2 | 1.867 |
| Si2-C3 | 1.868 |
| Si2-C4 | 1.868 |
| Si2-C5 | 1.862 |
| C5=C6 | 1.348 |
| C6-C7 | 1.448 |
| C7=C8 | 1.348 |
| C8-C9 | 1.448 |
| C9=C10 | 1.342 |
| C10-C11 | 1.504 |
| C11-C12 | 1.466 |
| C12#N13 | 1.156 |

| angle | value (degrees) |
| --- | --- |
| C1-Si2-C3 | 110.1 |
| C1-Si2-C4 | 110.1 |
| C1-Si2-C5 | 109.3 |
| C3-Si2-C4 | 109.2 |
| C3-Si2-C5 | 108.9 |
| C4-Si2-C5 | 109.1 |
| Si2-C5-C6 | 124.6 |
| C5-C6-C7 | 124.3 |
| C6-C7-C8 | 123.6 |
| C7-C8-C9 | 122.7 |
| C8-C9-C10 | 127.0 |
| C9-C10-C11 | 125.6 |
| C10-C11-C12 | 111.5 |
| C11-C12-N13 | 179.2 |

**CS(=O)(=O)[C@@H](Cc1nnc(C(F)(F)F)o1)c1cnc([N+](=O)[O-])nc1**

| bond | length (Å) |
| --- | --- |
| C1-S2 | 1.763 |
| S2=O3 | 1.434 |
| S2=O4 | 1.432 |
| S2-C5 | 1.804 |
| C5-C6 | 1.531 |
| C6-C7 | 1.482 |
| C7:N8 | 1.290 |
| N8:N9 | 1.401 |
| N9:C10 | 1.282 |
| C10-C11 | 1.501 |
| C11-F12 | 1.332 |
| C11-F13 | 1.331 |
| C11-F14 | 1.319 |
| C10:O15 | 1.351 |
| C5-C16 | 1.501 |
| C16:C17 | 1.393 |
| C17:N18 | 1.333 |
| N18:C19 | 1.316 |
| C19-N20 | 1.483 |
| N20=O21 | 1.218 |
| N20-O22 | 1.217 |
| C19:N23 | 1.316 |
| N23:C24 | 1.335 |
| O15:C7 | 1.356 |
| C24:C16 | 1.394 |

| angle | value (degrees) |
| --- | --- |
| C1-S2-O3 | 108.8 |
| C1-S2-O4 | 108.6 |
| C1-S2-C5 | 103.9 |
| O3-S2-O4 | 120.1 |
| O3-S2-C5 | 107.7 |
| O4-S2-C5 | 106.6 |
| S2-C5-C6 | 106.5 |
| S2-C5-C16 | 112.5 |
| C6-C5-C16 | 113.8 |
| C5-C6-C7 | 109.8 |
| C6-C7-N8 | 128.2 |
| C6-C7-O15 | 118.9 |
| N8-C7-O15 | 112.9 |
| C7-N8-N9 | 106.3 |

**CS(=O)(=O)CC(C=O)C=O**

| bond | length (Å) |
| --- | --- |
| C1-S2 | 1.762 |
| S2=O3 | 1.433 |
| S2=O4 | 1.439 |
| S2-C5 | 1.801 |
| C5-C6 | 1.518 |
| C6-C7 | 1.522 |
| C7=O8 | 1.204 |
| C6-C9 | 1.518 |
| C9=O10 | 1.207 |

| angle | value (degrees) |
| --- | --- |
| C1-S2-O3 | 108.1 |
| C1-S2-O4 | 108.2 |
| C1-S2-C5 | 105.4 |
| O3-S2-O4 | 120.0 |
| O3-S2-C5 | 107.4 |
| O4-S2-C5 | 106.8 |
| S2-C5-C6 | 112.2 |
| C5-C6-C7 | 114.8 |
| C5-C6-C9 | 112.7 |
| C7-C6-C9 | 110.3 |
| C6-C7-O8 | 121.3 |
| C6-C9-O10 | 122.3 |